Computed bond lengths and angles (isolated molecules, atoms numbered as in the SMILES, hydrogens last)

C=C(C[C@](C)(CC#N)N(N)c1cc(C(=O)OCBr)on1)SC

bond,length (Å)
C1=C2,1.338
C2-C3,1.511
C3-C4,1.545
C4-C5,1.525
C4-C6,1.535
C6-C7,1.461
C7#N8,1.156
C4-N9,1.492
N9-N10,1.425
N9-C11,1.393
C11:C12,1.430
C12:C13,1.353
C13-C14,1.473
C14=O15,1.200
C14-O16,1.349
O16-C17,1.405
C17-Br18,1.937
C13:O19,1.339
O19:N20,1.387
C2-S21,1.757
S21-C22,1.793
N20:C11,1.321

angle,value (degrees)
C1-C2-C3,121.3
C1-C2-S21,124.6
C3-C2-S21,114.1
C2-C3-C4,116.4
C3-C4-C5,112.5
C3-C4-C6,109.8
C3-C4-N9,108.7
C5-C4-C6,108.8
C5-C4-N9,110.0
C6-C4-N9,106.8
C4-C6-C7,112.3
C6-C7-N8,179.3
C4-N9-N10,110.5
C4-N9-C11,119.3

O=[N+]([O-])c1ccc(/C(CBr)=N\O)cc1

bond,length (Å)
O1=N2,1.222
N2-O3,1.222
N2-C4,1.469
C4:C5,1.386
C5:C6,1.386
C6:C7,1.396
C7-C8,1.481
C8-C9,1.490
C9-Br10,1.951
C8=N11,1.282
N11-O12,1.393
C7:C13,1.395
C13:C14,1.388
C14:C4,1.385

angle,value (degrees)
O1-N2-O3,124.9
O1-N2-C4,117.5
O3-N2-C4,117.5
N2-C4-C5,118.8
N2-C4-C14,118.7
C5-C4-C14,122.5
C4-C5-C6,118.6
C5-C6-C7,120.4
C6-C7-C8,120.8
C6-C7-C13,119.6
C8-C7-C13,119.6
C7-C8-C9,119.5
C7-C8-N11,126.2
C9-C8-N11,114.3

CC(C)(C)/C=C(/[SiH3])C1CC1

bond,length (Å)
C1-C2,1.533
C2-C3,1.531
C2-C4,1.528
C2-C5,1.516
C5=C6,1.347
C6-Si7,1.863
C6-C8,1.499
C8-C9,1.506
C9-C10,1.503
C10-C8,1.506

angle,value (degrees)
C1-C2-C3,108.8
C1-C2-C4,109.5
C1-C2-C5,108.0
C3-C2-C4,108.2
C3-C2-C5,107.6
C4-C2-C5,114.6
C2-C5-C6,131.6
C5-C6-Si7,117.3
C5-C6-C8,124.9
Si7-C6-C8,117.8
C6-C8-C9,120.8
C6-C8-C10,120.7
C9-C8-C10,59.9
C8-C9-C10,60.1

CC(C)(C)/C=C(\[SiH3])C1CC1

bond,length (Å)
C1-C2,1.530
C2-C3,1.529
C2-C4,1.532
C2-C5,1.517
C5=C6,1.342
C6-Si7,1.870
C6-C8,1.500
C8-C9,1.499
C9-C10,1.506
C10-C8,1.509

angle,value (degrees)
C1-C2-C3,108.1
C1-C2-C4,108.7
C1-C2-C5,107.8
C3-C2-C4,110.0
C3-C2-C5,112.3
C4-C2-C5,109.8
C2-C5-C6,129.9
C5-C6-Si7,128.8
C5-C6-C8,119.8
Si7-C6-C8,111.4
C6-C8-C9,122.2
C6-C8-C10,119.3
C9-C8-C10,60.1
C8-C9-C10,60.3

O=C[C@H](F)/C=C/Cl

bond,length (Å)
O1=C2,1.202
C2-C3,1.520
C3-F4,1.381
C3-C5,1.496
C5=C6,1.327
C6-Cl7,1.721

angle,value (degrees)
O1-C2-C3,122.3
C2-C3-F4,108.1
C2-C3-C5,109.6
F4-C3-C5,111.0
C3-C5-C6,122.2
C5-C6-Cl7,122.2

CONC(=S)NCCO

bond,length (Å)
C1-O2,1.427
O2-N3,1.407
N3-C4,1.382
C4=S5,1.667
C4-N6,1.333
N6-C7,1.448
C7-C8,1.520
C8-O9,1.408

angle,value (degrees)
C1-O2-N3,108.5
O2-N3-C4,115.4
N3-C4-S5,118.3
N3-C4-N6,115.0
S5-C4-N6,126.6
C4-N6-C7,123.5
N6-C7-C8,113.0
C7-C8-O9,113.3